# Bond dissociation enthalpies (computed, isolated molecules, 298.15 K, some bonds left out, ±0.02 eV)

## CC(=O)CC=NCC(C)=O

bond: radicals formed; bond dissociation enthalpy (eV)
C-C: methyl radical, [CH3] + CC(=O)CN=CC[C]=O; 3.691
C-C: acetyl radical, C[C]=O + [CH2]C=NCC(C)=O; 3.099
C-C: [CH2]C(C)=O + [CH]=NCC(C)=O; 3.673
C-N: CC(=O)CC=[N] + [CH2]C(C)=O; 2.988
C-C: [CH2]N=CCC(C)=O + acetyl radical, C[C]=O; 3.067
C-C: CC(=O)CC=NC[C]=O + methyl radical, [CH3]; 3.695
C-H: [CH2]C(=O)CC=NCC(C)=O + hydrogen atom, [H]; 4.154
C-H: CC(=O)[CH]C=NCC(C)=O + hydrogen atom, [H]; 3.679
C-H: CC(=O)C[C]=NCC(C)=O + hydrogen atom, [H]; 4.235
C-H: CC(=O)[CH]N=CCC(C)=O + hydrogen atom, [H]; 3.544
C-H: [CH2]C(=O)CN=CCC(C)=O + hydrogen atom, [H]; 4.173

## C#CCOC(=O)c1ccccc1

C-C: [C]#C + [CH2]OC(=O)c1ccccc1; 5.245
C-O: C#C[CH2] + [O]C(=O)c1ccccc1; 3.236
C-O: C#CC[O] + O=[C]c1ccccc1; 4.355
C-C: C#CCO[C]=O + phenyl radical, [c]1ccccc1; 4.694
C-H: [C]#CCOC(=O)c1ccccc1 + hydrogen atom, [H]; 5.802
C-H: C#C[CH]OC(=O)c1ccccc1 + hydrogen atom, [H]; 3.786
C-H: C#CCOC(=O)c1[c]cccc1 + hydrogen atom, [H]; 4.940
C-H: C#CCOC(=O)c1c[c]ccc1 + hydrogen atom, [H]; 4.900
C-H: C#CCOC(=O)c1cc[c]cc1 + hydrogen atom, [H]; 4.892

## C=C(C=CP(C)C)c1ccc(C)cc1

C-C: C=[C]c1ccc(C)cc1 + [CH]=CP(C)C; 4.613
C-P: [CH]=CC(=C)c1ccc(C)cc1 + C[P]C; 3.731
C-P: C=C(C=C[P]C)c1ccc(C)cc1 + methyl radical, [CH3]; 2.954
C-C: C=[C]C=CP(C)C + Cc1cc[c]cc1; 4.547
C-C: C=C(C=CP(C)C)c1cc[c]cc1 + methyl radical, [CH3]; 4.484
C-H: [CH]=C(C=CP(C)C)c1ccc(C)cc1 + hydrogen atom, [H]; 4.883
C-H: C=C([C]=CP(C)C)c1ccc(C)cc1 + hydrogen atom, [H]; 4.312
C-H: C=C(C=[C]P(C)C)c1ccc(C)cc1 + hydrogen atom, [H]; 4.422
C-H: [CH2]P(C)C=CC(=C)c1ccc(C)cc1 + hydrogen atom, [H]; 4.238
C-H: C=C(C=CP(C)C)c1[c]cc(C)cc1 + hydrogen atom, [H]; 4.873
C-H: C=C(C=CP(C)C)c1c[c]c(C)cc1 + hydrogen atom, [H]; 4.873
C-H: [CH2]c1ccc(C(=C)C=CP(C)C)cc1 + hydrogen atom, [H]; 3.864

## CN1CCC([N+](=O)[O-])CC1

C-N: methyl radical, [CH3] + O=[N+]([O-])C1CC[N]CC1; 3.544
C-H: [CH2]N1CCC([N+](=O)[O-])CC1 + hydrogen atom, [H]; 4.046
C-H: CN1[CH]CC([N+](=O)[O-])CC1 + hydrogen atom, [H]; 3.991
C-H: CN1C[CH]C([N+](=O)[O-])CC1 + hydrogen atom, [H]; 4.368
C-N: CN1CC[CH]CC1 + O=[N+][O-]; 2.722

## FC(Cl)C(F)(F)F

C-F: fluorine atom, [F] + FC(F)(F)[CH]Cl; 4.684
C-Cl: F[CH]C(F)(F)F + chlorine atom, [Cl]; 3.607
C-C: F[CH]Cl + F[C](F)F; 4.018
C-F: F[C](F)C(F)Cl + fluorine atom, [F]; 5.420
C-H: F[C](Cl)C(F)(F)F + hydrogen atom, [H]; 4.323

## CC(C)C1CC(=O)N(O)C1

C-C: methyl radical, [CH3] + C[CH]C1CC(=O)N(O)C1; 3.860
C-C: isopropyl radical, C[CH]C + O=C1C[CH]CN1O; 3.791
N-O: CC(C)C1C[N]C(=O)C1 + hydroxyl radical, [OH]; 3.033
C-H: [CH2]C(C)C1CC(=O)N(O)C1 + hydrogen atom, [H]; 4.434
C-H: C[C](C)C1CC(=O)N(O)C1 + hydrogen atom, [H]; 4.244
C-H: CC(C)[C]1CC(=O)N(O)C1 + hydrogen atom, [H]; 4.246
C-H: CC(C)C1[CH]C(=O)N(O)C1 + hydrogen atom, [H]; 4.110
O-H: CC(C)C1CC(=O)N([O])C1 + hydrogen atom, [H]; 3.464
C-H: CC(C)C1[CH]N(O)C(=O)C1 + hydrogen atom, [H]; 4.050

## C1OCC2Cc3nnoc3C2O1

C-H: [CH]1OCC2Cc3nnoc3C2O1 + hydrogen atom, [H]; 4.193
C-H: [CH]1OCOC2c3onnc3CC12 + hydrogen atom, [H]; 4.158
C-H: C1OC[C]2Cc3nnoc3C2O1 + hydrogen atom, [H]; 4.278
C-H: C1OCC2Cc3nnoc3[C]2O1 + hydrogen atom, [H]; 3.676